## Conformers, calculated (isolated molecules, atoms numbered as in the SMILES, hydrogens last, ±0.4 kJ/mol)

### FC(F)(F)O[C@H]1O[C@@H]1Oc1ccccc1

| conformer | shape | relative energy (kJ/mol) |
| --- | --- | --- |
| 1 | F1-C2-O5-C6 62°; C2-O5-C6-O7 93°; O7-C8-O9-C10 87°; C8-O9-C10-C11 160° | 0.0 |
| 2 | F1-C2-O5-C6 -178°; C2-O5-C6-O7 -162°; O7-C8-O9-C10 88°; C8-O9-C10-C11 160° | 4.8 |
| 3 | F1-C2-O5-C6 57°; C2-O5-C6-O7 174°; O7-C8-O9-C10 89°; C8-O9-C10-C11 -24° | 5.1 |
| 4 | F1-C2-O5-C6 -58°; C2-O5-C6-O7 94°; O7-C8-O9-C10 -164°; C8-O9-C10-C11 -168° | 8.2 |

### FC(F)(F)c1ccc([C@H]2O[C@H]2CCl)cc1

| conformer | shape | relative energy (kJ/mol) |
| --- | --- | --- |
| 1 | F1-C2-C5-C6 -74°; C7-C8-C9-O10 7°; O10-C11-C12-Cl13 162° | 0.0 |
| 2 | F1-C2-C5-C6 150°; C7-C8-C9-O10 1°; O10-C11-C12-Cl13 -77° | 3.4 |

### FC(F)(F)c1ccc([C@H]2O[C@H]2S)cc1

| conformer | shape | relative energy (kJ/mol) |
| --- | --- | --- |
| 1 | F1-C2-C5-C6 168°; C7-C8-C9-O10 -180°; O10-C11-S12-H19 62° | 0.0 |
| 2 | F1-C2-C5-C6 -136°; C7-C8-C9-O10 -179°; O10-C11-S12-H19 62° | 0.1 |

### FC(F)[C@H]1O[C@H]1C(F)(F)F

| conformer | shape | relative energy (kJ/mol) |
| --- | --- | --- |
| 1 | F1-C2-C4-O5 93°; O5-C6-C7-F8 42° | 0.0 |
| 2 | F1-C2-C4-O5 -26°; O5-C6-C7-F8 117° | 16.5 |
| 3 | F1-C2-C4-O5 -172°; O5-C6-C7-F8 -113° | 16.6 |